Tautomeric equilibria, calculated (isolated molecules, 298.15 K, ±0.4 kcal/mol)

{"tautomer_a": "C=CC(O)C=CO", "tautomer_b": "C=CC(O)CC=O", "delta_h_a_to_b_kcal_per_mol": -8.9, "delta_g_a_to_b_kcal_per_mol": -9.0}
{"tautomer_a": "C=NC(O)=COC(C)=O", "tautomer_b": "C=NC(=O)COC(C)=O", "delta_h_a_to_b_kcal_per_mol": -11.7, "delta_g_a_to_b_kcal_per_mol": -11.8}
{"tautomer_a": "C=NC(=O)COC(=C)O", "tautomer_b": "C=NC(=O)COC(C)=O", "delta_h_a_to_b_kcal_per_mol": -28.1, "delta_g_a_to_b_kcal_per_mol": -29.1}
{"tautomer_a": "C=NC(O)=COC(=C)O", "tautomer_b": "C=NC(=O)COC(C)=O", "delta_h_a_to_b_kcal_per_mol": -37.2, "delta_g_a_to_b_kcal_per_mol": -37.9}
{"tautomer_a": "CC(=O)OC(C)=[N+]([O-])O", "tautomer_b": "CC(=O)OC(C)[N+](=O)[O-]", "delta_h_a_to_b_kcal_per_mol": -16.7, "delta_g_a_to_b_kcal_per_mol": -15.9}
{"tautomer_a": "C=C(O)OC(C)=[N+]([O-])O", "tautomer_b": "CC(=O)OC(C)[N+](=O)[O-]", "delta_h_a_to_b_kcal_per_mol": -39.9, "delta_g_a_to_b_kcal_per_mol": -40.2}
{"tautomer_a": "C=C(O)OC(C)[N+](=O)[O-]", "tautomer_b": "CC(=O)OC(C)[N+](=O)[O-]", "delta_h_a_to_b_kcal_per_mol": -26.5, "delta_g_a_to_b_kcal_per_mol": -26.7}